Vibrations (calculated, isolated molecules, harmonic)

Cc1nncc(S(N)(=O)=O)n1, C4H6N4O2S:

Harmonic vibrations (cm^-1): 35, 66, 110, 145, 176, 233, 275, 296, 333, 405, 424, 448, 470, 510, 589, 607, 612, 711, 796, 889, 936, 942, 998, 1036, 1068, 1070, 1076, 1175, 1191, 1241, 1366, 1404, 1432, 1448, 1487, 1490, 1555, 1578, 1586, 3061, 3131, 3174, 3232, 3557, 3682
Zero-point energy: 3.227 eV
Entropy at 298.15 K (vibrations below 60 cm^-1 counted as 60): 426.0 J/(mol K)
Rotational constants (GHz): 2.035, 0.695, 0.581

C1CC[C@H]2[C@@H](C1)[C@H]1CCCO[C@@H]21, C11H18O:

Harmonic vibrations (cm^-1): 88, 140, 145, 178, 204, 279, 333, 372, 403, 441, 468, 494, 504, 579, 661, 733, 768, 787, 828, 850, 867, 876, 896, 929, 948, 964, 969, 988, 1025, 1058, 1069, 1082, 1092, 1112, 1119, 1138, 1166, 1177, 1194, 1231, 1239, 1250, 1259, 1278, 1282, 1292, 1299, 1326, 1331, 1344, 1355, 1362, 1371, 1373, 1381, 1387, 1404, 1406, 1412, 1483, 1491, 1495, 1501, 1510, 1511, 1521, 2976, 3002, 3022, 3025, 3035, 3036, 3046, 3047, 3051, 3053, 3064, 3068, 3069, 3087, 3096, 3101, 3104, 3111
Zero-point energy: 7.502 eV
Entropy at 298.15 K (vibrations below 60 cm^-1 counted as 60): 406.2 J/(mol K)
Rotational constants (GHz): 1.748, 0.758, 0.689

O/N=C/c1ccncc1Cc1nnno1, C8H7N5O2:

Harmonic vibrations (cm^-1): 44, 56, 65, 86, 155, 159, 207, 255, 284, 328, 344, 389, 430, 449, 472, 568, 633, 661, 674, 690, 700, 740, 794, 815, 849, 910, 948, 960, 967, 975, 998, 1010, 1046, 1086, 1094, 1190, 1220, 1232, 1244, 1278, 1280, 1303, 1350, 1420, 1436, 1441, 1461, 1467, 1534, 1590, 1600, 1641, 1678, 3057, 3116, 3126, 3159, 3180, 3198, 3830
Zero-point energy: 4.270 eV
Entropy at 298.15 K (vibrations below 60 cm^-1 counted as 60): 466.3 J/(mol K)
Rotational constants (GHz): 0.979, 0.475, 0.366

O/N=C\c1ccncc1Cc1nnno1, C8H7N5O2:

Harmonic vibrations (cm^-1): 24, 46, 70, 85, 122, 183, 206, 252, 290, 306, 336, 424, 447, 491, 524, 592, 645, 669, 686, 702, 712, 736, 774, 838, 850, 885, 899, 938, 947, 968, 975, 998, 1044, 1078, 1090, 1185, 1213, 1231, 1246, 1266, 1281, 1327, 1340, 1382, 1416, 1440, 1451, 1474, 1530, 1586, 1606, 1640, 1703, 3059, 3105, 3156, 3179, 3186, 3200, 3835
Zero-point energy: 4.269 eV
Entropy at 298.15 K (vibrations below 60 cm^-1 counted as 60): 465.2 J/(mol K)
Rotational constants (GHz): 0.976, 0.462, 0.386

C=C[C@H]1CC[C@H]1CN, C7H13N:

Harmonic vibrations (cm^-1): 83, 100, 138, 217, 236, 299, 308, 374, 419, 502, 645, 697, 764, 838, 878, 887, 910, 933, 951, 980, 1004, 1026, 1030, 1077, 1100, 1130, 1159, 1212, 1228, 1259, 1261, 1270, 1287, 1319, 1338, 1351, 1391, 1404, 1467, 1487, 1498, 1508, 1660, 1688, 3034, 3037, 3058, 3065, 3076, 3081, 3115, 3129, 3136, 3143, 3234, 3491, 3577
Zero-point energy: 5.176 eV
Entropy at 298.15 K (vibrations below 60 cm^-1 counted as 60): 379.0 J/(mol K)
Rotational constants (GHz): 2.193, 2.051, 1.212

C=C[C@H]1CC[C@@H]1CN, C7H13N:

Harmonic vibrations (cm^-1): 78, 89, 124, 200, 220, 277, 295, 384, 438, 470, 618, 659, 786, 824, 867, 894, 933, 937, 951, 988, 1012, 1023, 1072, 1082, 1120, 1135, 1149, 1215, 1238, 1255, 1260, 1269, 1283, 1319, 1327, 1363, 1394, 1402, 1468, 1487, 1498, 1509, 1667, 1687, 3022, 3028, 3037, 3057, 3060, 3074, 3116, 3127, 3130, 3142, 3234, 3492, 3574
Zero-point energy: 5.168 eV
Entropy at 298.15 K (vibrations below 60 cm^-1 counted as 60): 384.2 J/(mol K)
Rotational constants (GHz): 2.199, 1.895, 1.102